Conformers (computed, gas phase, atoms numbered as in the SMILES, hydrogens last, ±0.1 kcal/mol):

**C[C@@]1(C(F)F)CCC[C@H](OC(=O)c2nncs2)C1**

conformer	shape	relative energy (kcal/mol)
1	C1-C2-C3-F4 -59°; C8-C9-O10-C11 82°; C9-O10-C11-O12 4°; O10-C11-C13-N14 6°; C1 on C2 equatorial; C3 on C2 axial; O10 on C9 axial	0.00
2	C1-C2-C3-F4 -59°; C8-C9-O10-C11 157°; C9-O10-C11-O12 -1°; O10-C11-C13-N14 -1°; C1 on C2 axial; C3 on C2 equatorial; O10 on C9 equatorial	0.29
3	C1-C2-C3-F4 60°; C8-C9-O10-C11 81°; C9-O10-C11-O12 0°; O10-C11-C13-N14 177°; C1 on C2 axial; C3 on C2 equatorial; O10 on C9 equatorial	1.35
4	C1-C2-C3-F4 -180°; C8-C9-O10-C11 155°; C9-O10-C11-O12 -2°; O10-C11-C13-N14 178°; C1 on C2 axial; C3 on C2 equatorial; O10 on C9 equatorial	1.53
5	C1-C2-C3-F4 -66°; C8-C9-O10-C11 157°; C9-O10-C11-O12 -3°; O10-C11-C13-N14 176°; C1 on C2 equatorial; C3 on C2 axial; O10 on C9 axial	1.56

**CC#C[C@@H]1C[C@H]1C(C)=O**

conformer	shape	relative energy (kcal/mol)
1	C5-C6-C7-C8 -151°	0.00
2	C5-C6-C7-C8 -151°	0.01
3	C5-C6-C7-C8 -151°	0.01

**CC(=O)N[C@@H](N(C)C)[Si](C)(C)c1cnnnc1**

conformer	shape	relative energy (kcal/mol)
1	C1-C2-N4-C5 173°; C2-N4-C5-N6 -93°; N4-C5-N6-C7 50°; N4-C5-Si9-C10 36°; C5-Si9-C12-C13 -81°	0.00
2	C1-C2-N4-C5 179°; C2-N4-C5-N6 103°; N4-C5-N6-C7 -63°; N4-C5-Si9-C10 -45°; C5-Si9-C12-C13 3°	2.19
3	C1-C2-N4-C5 -178°; C2-N4-C5-N6 101°; N4-C5-N6-C7 51°; N4-C5-Si9-C10 -76°; C5-Si9-C12-C13 53°	3.25
4	C1-C2-N4-C5 -176°; C2-N4-C5-N6 127°; N4-C5-N6-C7 166°; N4-C5-Si9-C10 168°; C5-Si9-C12-C13 -19°	3.78
5	C1-C2-N4-C5 179°; C2-N4-C5-N6 131°; N4-C5-N6-C7 -68°; N4-C5-Si9-C10 158°; C5-Si9-C12-C13 -114°	3.85

**FC(F)OCc1cc[nH]n1**

conformer	shape	relative energy (kcal/mol)
1	F1-C2-O4-C5 -61°; C2-O4-C5-C6 -113°; O4-C5-C6-C7 66°	0.00
2	F1-C2-O4-C5 75°; C2-O4-C5-C6 72°; O4-C5-C6-C7 68°	0.43
3	F1-C2-O4-C5 -59°; C2-O4-C5-C6 180°; O4-C5-C6-C7 1°	0.51
4	F1-C2-O4-C5 -62°; C2-O4-C5-C6 -93°; O4-C5-C6-C7 -36°	0.80
5	F1-C2-O4-C5 150°; C2-O4-C5-C6 62°; O4-C5-C6-C7 75°	1.22

**C=C[C@@H]([SiH3])N/C=C/C#CC**

conformer	shape	relative energy (kcal/mol)
1	C1-C2-C3-Si4 -112°; C2-C3-N5-C6 72°; C3-N5-C6-C7 7°	0.00
2	C1-C2-C3-Si4 -115°; C2-C3-N5-C6 70°; C3-N5-C6-C7 -155°	0.71
3	C1-C2-C3-Si4 -115°; C2-C3-N5-C6 70°; C3-N5-C6-C7 -155°	0.71
4	C1-C2-C3-Si4 97°; C2-C3-N5-C6 65°; C3-N5-C6-C7 11°	0.81
5	C1-C2-C3-Si4 -122°; C2-C3-N5-C6 160°; C3-N5-C6-C7 -12°	1.25

**C=C[C@@H]([SiH3])N/C=C\C#CC**

conformer	shape	relative energy (kcal/mol)
1	C1-C2-C3-Si4 -114°; C2-C3-N5-C6 71°; C3-N5-C6-C7 -152°	0.00
2	C1-C2-C3-Si4 -114°; C2-C3-N5-C6 71°; C3-N5-C6-C7 -151°	0.00
3	C1-C2-C3-Si4 106°; C2-C3-N5-C6 62°; C3-N5-C6-C7 153°	0.96
4	C1-C2-C3-Si4 105°; C2-C3-N5-C6 62°; C3-N5-C6-C7 -154°	1.53
5	C1-C2-C3-Si4 107°; C2-C3-N5-C6 63°; C3-N5-C6-C7 -153°	1.54